Deprotonation enthalpies of C=CC(SC=CB(O)O)c1ccncc1 (calculated, gas phase, 298.15 K, ±0.6 kcal/mol)

ion formed: atom | deprotonation enthalpy (kcal/mol)
- C=CC(SC=CB([O-])O)c1ccncc1: O | 351.2